Bond dissociation enthalpy by substituent (calculated, gas phase, 298.15 K, ±2 kJ/mol)

substituent	molecule	product	bond dissociation enthalpy (kJ/mol)
ethyl	CCCC(=O)c1cccc(C=O)c1	CCCC(=O)c1cc[c]c(C=O)c1 + [H]	474.3
methylthio	CSCC(=O)c1cccc(C=O)c1	CSCC(=O)c1cc[c]c(C=O)c1 + [H]	475.2
mercapto	O=Cc1cccc(C(=O)CS)c1	O=Cc1[c]ccc(C(=O)CS)c1 + [H]	475.5
trifluoromethyl	O=Cc1cccc(C(=O)CC(F)(F)F)c1	O=Cc1[c]ccc(C(=O)CC(F)(F)F)c1 + [H]	475.8
acetyl	CC(=O)CC(=O)c1cccc(C=O)c1	CC(=O)CC(=O)c1cc[c]c(C=O)c1 + [H]	478.1

substituent	molecule	product	bond dissociation enthalpy (kJ/mol)
acetamido	CC(=O)NC1CCN(NC(C)=O)CC1	CC(=O)NC1C[CH]N(NC(C)=O)CC1 + [H]	382.8
hydroxy	CC(=O)NN1CCC(O)CC1	CC(=O)NN1[CH]CC(O)CC1 + [H]	391.7
amino	CC(=O)NN1CCC(N)CC1	CC(=O)NN1[CH]CC(N)CC1 + [H]	392.3
dimethylamino	CC(=O)NN1CCC(N(C)C)CC1	CC(=O)NN1[CH]CC(N(C)C)CC1 + [H]	392.4
ethynyl	C#CC1CCN(NC(C)=O)CC1	C#CC1C[CH]N(NC(C)=O)CC1 + [H]	392.8